Electron affinities of radicals (calculated, gas phase, 298.15 K, from a machine-learned potential, ±0.5 kcal/mol):

radical: anion, electron affinity (kcal/mol)
- CC(C)(C=N[O])c1c[nH]c(F)n1: CC(C)(C=N[O-])c1c[nH]c(F)n1, 39.3
- CC(C)(C=NO)C1=C[N]C(F)=N1: CC(C)(C=NO)c1c[n-]c(F)n1, 67.3